# Proton affinities of CSCC(=O)NCC#N (calculated, gas phase, 298.15 K, ±2 kJ/mol)

ion formed: atom | proton affinity (kJ/mol)
- CSCC(=[OH+])NCC#N: O | 855
- C[SH+]CC(=O)NCC#N: S | 827